Distorted molecules, calculated positions (Å) and forces (eV/Å, ±0.009). Atoms in the order of the SMILES, hydrogens last

CC(=O)/C=C/[C@H](C=O)C(C)(C)C

Energy above the relaxed shape: 11.235 eV

28
positions, forces
C 3.088 -1.865 0.747 12.765 8.469 -24.126
C 3.071 -0.481 0.603 6.829 9.341 3.324
O 4.408 0.282 0.824 -6.475 -3.896 -1.600
C 1.931 0.458 0.729 -0.415 -6.555 -0.451
C 0.759 -0.248 0.829 0.735 0.131 -1.182
C -0.499 0.485 0.777 -3.442 2.172 1.042
C -1.629 -0.039 1.797 12.365 -13.536 -6.448
O -1.313 -1.401 2.084 -3.067 7.178 -0.963
C -1.167 0.523 -0.722 -7.716 -4.379 9.956
C -1.381 -0.888 -1.058 -0.323 1.147 -5.239
C -0.536 1.363 -1.476 6.004 3.559 -9.632
C -2.728 1.106 -0.493 2.101 0.178 -0.386
H 2.815 -2.164 -0.281 -0.907 -1.056 0.791
H 2.850 -2.222 1.401 -9.596 -12.147 21.927
H 4.255 -2.227 0.671 -2.466 1.267 0.303
H 2.049 1.458 0.809 0.485 2.841 0.129
H 0.758 -1.353 0.647 -0.081 1.266 0.531
H -0.280 1.572 1.021 -0.373 -1.037 -0.109
H -2.126 0.470 2.348 -6.809 6.047 6.552
H -2.039 -1.511 -0.575 -0.691 -1.165 2.348
H -1.975 -0.840 -2.021 0.601 0.040 0.282
H -0.472 -1.288 -1.408 1.170 -1.286 0.096
H -0.417 2.390 -1.197 -0.457 0.509 0.164
H 0.494 1.012 -1.752 -0.156 0.250 0.777
H -0.913 1.212 -2.568 -0.029 1.102 1.442
H -3.192 1.332 -1.475 0.291 -0.366 0.568
H -2.630 2.037 0.061 -0.124 0.243 0.007
H -3.325 0.430 0.102 -0.221 -0.322 -0.101

N[C@H](Br)Cc1ccc(C(F)(F)F)cc1

Energy above the relaxed shape: 0.378 eV

23
positions, forces
N -1.904 2.365 0.092 -0.014 0.022 0.015
C -1.795 1.865 1.401 0.013 -0.010 -0.020
Br -0.219 2.640 2.421 -0.009 -0.005 0.002
C -1.698 0.345 1.447 -0.001 0.018 -0.001
C -0.599 -0.227 0.594 0.164 -0.042 0.014
C -0.825 -0.502 -0.755 5.803 -1.038 2.502
C 0.189 -1.006 -1.559 0.060 -0.004 0.042
C 1.443 -1.246 -1.012 0.040 -0.019 -0.035
C 2.556 -1.743 -1.885 -0.003 0.038 0.005
F 3.434 -2.486 -1.205 0.008 -0.018 0.013
F 2.102 -2.487 -2.900 -0.006 -0.014 -0.011
F 3.246 -0.729 -2.428 -0.007 -0.004 0.002
C 1.683 -0.987 0.333 -0.038 0.005 0.002
C 0.665 -0.481 1.129 -0.015 0.014 0.025
H -2.005 3.369 0.072 0.000 -0.023 -0.002
H -1.120 2.097 -0.487 0.020 -0.002 -0.003
H -2.622 2.214 2.009 -0.009 0.004 0.006
H -1.573 0.038 2.483 -0.001 -0.005 0.001
H -2.661 -0.030 1.096 -0.016 0.000 0.000
H -1.688 -0.345 -1.126 -6.007 1.078 -2.590
H 0.004 -1.221 -2.602 -0.004 0.006 0.032
H 2.656 -1.187 0.756 0.013 0.001 0.006
H 0.850 -0.278 2.174 0.008 -0.001 -0.004

C[C@H]1CC[C@@H](CO)C1=O

Energy above the relaxed shape: 3.167 eV

21
positions, forces
C -0.965 1.915 -0.906 0.096 -4.579 0.180
C 0.326 1.071 -0.937 0.042 -0.372 -1.136
C 1.349 1.202 0.323 -9.556 3.128 -1.263
C 0.666 0.174 1.157 2.857 -2.149 1.890
C 0.409 -1.033 0.174 0.391 -1.155 5.844
C -0.513 -2.063 0.829 -3.570 5.350 -2.030
O -0.761 -3.011 -0.029 -0.479 -5.265 -3.388
C -0.168 -0.438 -0.971 5.793 6.332 3.696
O -0.630 -0.884 -1.896 -4.622 -4.092 -6.823
H -0.743 2.853 -0.846 1.388 5.898 -0.356
H -1.635 1.699 -1.718 0.033 -0.119 -0.516
H -1.515 1.783 -0.018 -0.752 -0.774 1.300
H 0.805 1.271 -1.919 -0.136 -0.196 0.518
H 1.143 2.283 0.527 0.366 -0.824 0.895
H 2.278 1.160 0.089 5.906 -1.238 -1.423
H 1.390 -0.094 1.991 -0.854 -0.311 -0.822
H -0.227 0.399 1.712 -0.575 0.765 -0.369
H 1.341 -1.582 0.051 0.150 0.286 -0.765
H -1.575 -1.584 1.014 1.839 0.093 0.448
H -0.212 -2.472 1.687 1.587 -1.287 3.439
H -0.916 -2.760 -0.951 0.097 0.510 0.684

O=C(O)CSSCCl

Energy above the relaxed shape: 0.780 eV

13
positions, forces
O 0.753 -0.765 1.273 2.559 0.525 -2.692
C 1.478 -0.462 0.291 -2.292 -1.100 1.710
O 2.244 -1.378 -0.404 -0.270 5.470 -1.148
C 1.376 0.913 -0.372 0.606 -0.697 1.882
S -0.037 0.895 -1.442 -0.308 0.094 -1.176
S -1.555 1.507 -0.296 -0.635 -0.546 0.415
C -2.246 -0.082 0.328 -3.942 2.984 0.052
Cl -2.999 -1.071 -0.962 0.481 0.191 0.626
H 2.147 -2.168 0.001 -0.561 -4.124 2.165
H 1.208 1.680 0.436 0.496 -0.716 -0.968
H 2.261 1.043 -0.978 0.157 0.509 -0.134
H -3.101 0.263 1.091 1.723 -0.748 -1.797
H -1.525 -0.537 0.882 1.984 -1.840 1.065